**Calculated electron affinities of radicals (isolated molecules, 298.15 K, ±3 kJ/mol)**

radical: anion, electron affinity (kJ/mol)
COc1ncc(CSC)nc1B([O])O: COc1ncc(CSC)nc1B([O-])O, 306
COc1ncc([N]S(=O)(=O)c2ccnnc2C(C)(C)C#N)nn1: COc1ncc([N-]S(=O)(=O)c2ccnnc2C(C)(C)C#N)nn1, 395
COC1=NC=C(Oc2cc(N(C)C)cc(Cl)c2C)[N]1: COc1ncc(Oc2cc(N(C)C)cc(Cl)c2C)[n-]1, 229
COc1ncc([S])c2c(NN)cnc(N(C)C)c12: COc1ncc([S-])c2c(NN)cnc(N(C)C)c12, 246
COc1ncccc1C(=O)[N][Si](C)(C)C: COc1ncccc1C(=O)[N-][Si](C)(C)C, 292
COC1=NC=N[N]1: COc1ncn[n-]1, 287
COc1ncncc1C(=O)[N]c1ccccc1C(F)(F)F: COc1ncncc1C(=O)[N-]c1ccccc1C(F)(F)F, 318